## Effects of one substituent (computed, gas phase, 298.15 K, ±2 kJ/mol)

### Bond dissociation enthalpy

| substituent | molecule | product | bond dissociation enthalpy (kJ/mol) |
| --- | --- | --- | --- |
| tert-butyl | CC(C)(C)C1CCN(C(N)=O)C(=O)C1 | CC(C)(C)C1[CH]C(=O)N(C(N)=O)CC1 + [H] | 384 |
| H | NC(=O)N1CCCCC1=O | NC(=O)N1CCC[CH]C1=O + [H] | 385 |
| acetyl | CC(=O)C1CCN(C(N)=O)C(=O)C1 | CC(=O)C1[CH]C(=O)N(C(N)=O)CC1 + [H] | 387 |
| hydroxymethyl | NC(=O)N1CCC(CO)CC1=O | NC(=O)N1CCC(CO)[CH]C1=O + [H] | 387 |
| benzyl | NC(=O)N1CCC(Cc2ccccc2)CC1=O | NC(=O)N1CCC(Cc2ccccc2)[CH]C1=O + [H] | 388 |
| aminomethyl | NCC1CCN(C(N)=O)C(=O)C1 | NCC1[CH]C(=O)N(C(N)=O)CC1 + [H] | 388 |
| formyl | NC(=O)N1CCC(C=O)CC1=O | NC(=O)N1CCC(C=O)[CH]C1=O + [H] | 388 |
| chloro | NC(=O)N1CCC(Cl)CC1=O | NC(=O)N1CCC(Cl)[CH]C1=O + [H] | 389 |
| carbamoyl | NC(=O)C1CCN(C(N)=O)C(=O)C1 | NC(=O)C1[CH]C(=O)N(C(N)=O)CC1 + [H] | 391 |
| dimethylamino | CN(C)C1CCN(C(N)=O)C(=O)C1 | CN(C)C1[CH]C(=O)N(C(N)=O)CC1 + [H] | 393 |
| cyano | N#CC1CCN(C(N)=O)C(=O)C1 | N#CC1[CH]C(=O)N(C(N)=O)CC1 + [H] | 395 |
| nitro | NC(=O)N1CCC([N+](=O)[O-])CC1=O | NC(=O)N1CCC([N+](=O)[O-])[CH]C1=O + [H] | 398 |

### Oxime formation with NO

| substituent | molecule | product | reaction enthalpy (kJ/mol) |
| --- | --- | --- | --- |
| cyano | N#Cc1cccc(C(=O)CO)c1 | N#Cc1cccc(C(CO)=NO)c1 + O | -34 |
| nitro | O=C(CO)c1cccc([N+](=O)[O-])c1 | O=[N+]([O-])c1cccc(C(CO)=NO)c1 + O | -34 |
| methylsulfonyl | CS(=O)(=O)c1cccc(C(=O)CO)c1 | CS(=O)(=O)c1cccc(C(CO)=NO)c1 + O | -34 |
| trifluoromethyl | O=C(CO)c1cccc(C(F)(F)F)c1 | OCC(=NO)c1cccc(C(F)(F)F)c1 + O | -33 |
| chloro | O=C(CO)c1cccc(Cl)c1 | OCC(=NO)c1cccc(Cl)c1 + O | -32 |
| ethynyl | C#Cc1cccc(C(=O)CO)c1 | C#Cc1cccc(C(CO)=NO)c1 + O | -31 |
| carboxy | O=C(O)c1cccc(C(=O)CO)c1 | O=C(O)c1cccc(C(CO)=NO)c1 + O | -31 |
| phenyl | O=C(CO)c1cccc(-c2ccccc2)c1 | OCC(=NO)c1cccc(-c2ccccc2)c1 + O | -30 |
| vinyl | C=Cc1cccc(C(=O)CO)c1 | C=Cc1cccc(C(CO)=NO)c1 + O | -30 |
| methyl | Cc1cccc(C(=O)CO)c1 | Cc1cccc(C(CO)=NO)c1 + O | -29 |
| benzyl | O=C(CO)c1cccc(Cc2ccccc2)c1 | OCC(=NO)c1cccc(Cc2ccccc2)c1 + O | -28 |
| acetamido | CC(=O)Nc1cccc(C(=O)CO)c1 | CC(=O)Nc1cccc(C(CO)=NO)c1 + O | -28 |

### Proton affinity

| substituent | molecule | product | proton affinity (kJ/mol) |
| --- | --- | --- | --- |
| methylsulfonyl | CC(C)c1ncc(S(C)(=O)=O)cn1 | CC(C)c1ncc(S(C)(=O)=O)c[nH+]1 | 892 |
| fluoro | CC(C)c1ncc(F)cn1 | CC(C)c1ncc(F)c[nH+]1 | 892 |
| chloro | CC(C)c1ncc(Cl)cn1 | CC(C)c1ncc(Cl)c[nH+]1 | 900 |
| carboxy | CC(C)c1ncc(C(=O)O)cn1 | CC(C)c1ncc(C(=O)O)c[nH+]1 | 904 |
| ethynyl | C#Cc1cnc(C(C)C)nc1 | C#Cc1cnc(C(C)C)[nH+]c1 | 914 |
| vinyl | C=Cc1cnc(C(C)C)nc1 | C=Cc1cnc(C(C)C)[nH+]c1 | 932 |
| methoxy | COc1cnc(C(C)C)nc1 | COc1cnc(C(C)C)[nH+]c1 | 934 |
| methyl | Cc1cnc(C(C)C)nc1 | Cc1cnc(C(C)C)[nH+]c1 | 934 |
| ethyl | CCc1cnc(C(C)C)nc1 | CCc1cnc(C(C)C)[nH+]c1 | 940 |
| amino | CC(C)c1ncc(N)cn1 | CC(C)c1ncc(N)c[nH+]1 | 944 |
| acetamido | CC(=O)Nc1cnc(C(C)C)nc1 | CC(=O)Nc1cnc(C(C)C)[nH+]c1 | 945 |
| benzyl | CC(C)c1ncc(Cc2ccccc2)cn1 | CC(C)c1ncc(Cc2ccccc2)c[nH+]1 | 949 |